# Geometry (computed, isolated molecules, Å, at the energy minimum)

## OC/C=C(\O)C[SiH3], C4H10O2Si

17
OC/C=C(\O)C[SiH3] C4H10O2Si
O -2.136 1.906 0.619
C -0.780 1.987 1.087
C 0.181 1.237 0.214
C -0.100 0.026 -0.294
O -1.293 -0.596 -0.100
C 0.838 -0.808 -1.094
Si 1.243 -2.447 -0.258
H -2.159 2.297 -0.258
H -0.479 3.032 1.178
H -0.820 1.568 2.093
H 1.146 1.673 0.006
H -1.910 0.059 0.264
H 0.393 -1.028 -2.068
H 1.765 -0.263 -1.263
H 0.066 -3.329 -0.199
H 2.304 -3.119 -1.037
H 1.740 -2.194 1.109

Rotational constants (GHz): 5.566, 0.976, 0.916

## OC/C=C(/O)Cc1ccc(Cl)cc1, C10H11ClO2

24
OC/C=C(/O)Cc1ccc(Cl)cc1 C10H11ClO2
O 0.137 2.781 0.785
C -0.254 2.007 1.917
C -1.463 1.173 1.648
C -1.428 -0.126 1.331
O -2.541 -0.841 0.987
C -0.203 -0.989 1.234
C 0.385 -0.937 -0.156
C -0.239 -1.591 -1.219
C 0.268 -1.501 -2.508
C 1.413 -0.748 -2.737
Cl 2.046 -0.627 -4.343
C 2.056 -0.093 -1.698
C 1.535 -0.193 -0.411
H 0.204 2.179 0.039
H 0.577 1.384 2.257
H -0.458 2.734 2.700
H -2.419 1.686 1.622
H -3.297 -0.247 0.969
H 0.541 -0.668 1.958
H -0.493 -2.009 1.483
H -1.136 -2.167 -1.036
H -0.215 -2.007 -3.331
H 2.948 0.484 -1.892
H 2.037 0.318 0.401

Rotational constants (GHz): 1.250, 0.366, 0.313

## OC/C=C(\O)Cc1ccc(Cl)cc1, C10H11ClO2

24
OC/C=C(\O)Cc1ccc(Cl)cc1 C10H11ClO2
O 2.873 1.294 2.502
C 2.825 0.485 1.316
C 1.428 0.264 0.815
C 0.398 0.029 1.640
O 0.511 0.011 2.994
C -1.017 -0.253 1.225
C -1.233 -0.325 -0.258
C -1.597 0.808 -0.982
C -1.777 0.756 -2.359
C -1.586 -0.451 -3.018
Cl -1.813 -0.531 -4.733
C -1.222 -1.596 -2.322
C -1.048 -1.523 -0.946
H 2.511 2.155 2.276
H 3.445 0.929 0.537
H 3.293 -0.454 1.612
H 1.252 0.263 -0.249
H 1.380 0.379 3.218
H -1.655 0.515 1.667
H -1.307 -1.196 1.696
H -1.747 1.747 -0.463
H -2.065 1.634 -2.917
H -1.084 -2.526 -2.853
H -0.766 -2.413 -0.399

Rotational constants (GHz): 1.703, 0.277, 0.262

## OC/C=C(\O)Cc1ccncc1, C9H11NO2

23
OC/C=C(\O)Cc1ccncc1 C9H11NO2
O 0.199 1.748 -3.406
C 0.876 0.640 -2.791
C 0.374 0.341 -1.410
C -0.924 0.410 -1.081
O -1.899 0.794 -1.946
C -1.512 0.086 0.262
C -0.517 -0.405 1.270
C -0.168 -1.749 1.351
C 0.780 -2.151 2.284
N 1.394 -1.317 3.127
C 1.053 -0.028 3.046
C 0.117 0.469 2.147
H 0.391 2.529 -2.881
H 1.950 0.823 -2.775
H 0.695 -0.195 -3.468
H 1.084 0.029 -0.659
H -1.462 1.168 -2.728
H -2.290 -0.664 0.102
H -2.016 0.981 0.632
H -0.626 -2.478 0.695
H 1.060 -3.194 2.360
H 1.553 0.639 3.736
H -0.113 1.526 2.133

Rotational constants (GHz): 2.058, 0.464, 0.439

## OCC/C(O)=C/C1CCC1, C8H14O2

24
OCC/C(O)=C/C1CCC1 C8H14O2
O 0.733 3.851 -0.249
C -0.378 3.258 -0.932
C -1.007 2.249 0.011
C -0.132 1.062 0.286
O 1.095 1.338 0.823
C -0.508 -0.202 0.066
C 0.325 -1.399 0.344
C -0.270 -2.548 1.198
C 0.477 -3.550 0.292
C 0.541 -2.444 -0.782
H 1.245 4.367 -0.873
H -1.104 4.029 -1.195
H -0.041 2.762 -1.844
H -1.236 2.763 0.949
H -1.946 1.902 -0.418
H 1.271 2.277 0.687
H -1.503 -0.363 -0.331
H 1.288 -1.097 0.754
H -0.058 -2.549 2.265
H -1.348 -2.614 1.046
H -0.022 -4.482 0.038
H 1.467 -3.772 0.687
H 1.440 -2.356 -1.389
H -0.331 -2.482 -1.436

Rotational constants (GHz): 3.876, 0.522, 0.514

## OCC/C(O)=C\C1CCC1, C8H14O2

24
OCC/C(O)=C\C1CCC1 C8H14O2
O 1.186 -1.624 1.691
C 0.166 -1.301 2.621
C -0.993 -0.560 1.959
C -0.543 0.768 1.444
O -0.498 1.683 2.466
C -0.153 1.059 0.196
C -0.149 0.137 -0.970
C 1.182 -0.110 -1.730
C 0.373 -0.145 -3.044
C -0.744 0.630 -2.314
H 1.440 -0.808 1.250
H 0.564 -0.701 3.443
H -0.182 -2.248 3.026
H -1.392 -1.171 1.154
H -1.782 -0.396 2.694
H -0.146 2.510 2.125
H 0.190 2.073 -0.003
H -0.586 -0.827 -0.712
H 1.816 0.776 -1.685
H 1.765 -0.986 -1.452
H 0.057 -1.159 -3.285
H 0.815 0.309 -3.927
H -1.781 0.384 -2.531
H -0.604 1.707 -2.417

Rotational constants (GHz): 2.076, 0.783, 0.645